Reaction energies, calculated (gas phase, 298.15 K, machine-learned potential, ±2 kJ/mol)

reaction,reaction enthalpy (kJ/mol),ΔG (kJ/mol)
CC(C)CC(O)CBr + methane (C) -> ethane (CC) + CCCC(O)CBr,14,7
CC(C)CC(O)CBr -> CC(C)CC(=O)CBr + hydrogen ([H][H]),69,30
CC(C)CC(O)CBr + chlorine (ClCl) -> CC(C)CC(O)C(Cl)Br + hydrogen chloride (Cl),-110,-109
CC(C)CC(O)CBr + methane (C) -> CC(C)CCO + bromoethane (CCBr),31,19
CC(C)CC(O)CBr + ammonia (N) -> CC(C)CC(O)CN + hydrogen bromide (Br),14,16
CC(C)CC(O)CBr + hydrogen chloride (Cl) -> CC(C)CC(O)CCl + hydrogen bromide (Br),5,4
CC(C)CC(O)CBr -> C=C(O)CC(C)C + hydrogen bromide (Br),48,2
CC(C)CC(O)CBr -> CC(C)CC=CBr + water (O),49,1
CC(C)CC(O)CC(C)C + methane (C) -> ethane (CC) + CCCC(O)CC(C)C,18,12
CC(C)CC(O)CC(C)C -> CC(C)C=CCC(C)C + water (O),38,-10
CC(C)CC(O)CC(C)C -> CC(C)CC(=O)CC(C)C + hydrogen ([H][H]),51,17
CC(C)CC(O)CC(C)C + chlorine (ClCl) -> CC(C)CC(O)C(Cl)C(C)C + hydrogen chloride (Cl),-133,-128
CC(C)CC(O)CC(C)C + chlorine (ClCl) -> CC(C)CC(O)CC(C)(C)Cl + hydrogen chloride (Cl),-139,-134
CC(C)CC(O)CC=O + hydrogen ([H][H]) -> CC(C)CC(O)CCO,-69,-32
CC(C)CC(O)CC=O + hydrogen cyanide (C#N) -> CC(C)CC(O)CC(O)C#N,-51,-3
CC(C)CC(O)CC=O + water (O) -> CC(C)CC(O)CC(O)O,-30,18
CC(C)CC(O)CC=O -> CC(C)CC=CC=O + water (O),36,-13
CC(C)CC(O)CC=O + methanol (CO) -> COC(O)CC(O)CC(C)C,-43,13
CC(C)CC(O)CC=O + hydrogen peroxide (OO) -> CC(C)CC(O)CC(=O)O + water (O),-364,-358
CC(C)CC(O)CC=O -> CC(C)CC(=O)CC=O + hydrogen ([H][H]),72,33
CC(C)CC(O)CC=O + hydroxylamine (NO) -> CC(C)CC(O)CC=NO + water (O),-45,-39
CC(C)CC(O)CF + chlorine (ClCl) -> CC(C)CC(O)(Cl)CF + hydrogen chloride (Cl),-135,-130
CC(C)CC(O)CF -> CC(C)CC=CF + water (O),45,-2
CC(C)CC(O)CF -> CC(C)C=CCF + water (O),49,-1
CC(C)CC(O)CF + chlorine (ClCl) -> CC(C)(Cl)CC(O)CF + hydrogen chloride (Cl),-137,-133
CC(C)CC(O)CF + methane (C) -> CC(C)CC(C)O + fluoromethane (CF),27,22
CC(C)CC(O)CF -> CC(C)CC(=O)CF + hydrogen ([H][H]),71,32
CC(C)CC(O)CN + methane (C) -> ethane (CC) + CCCC(O)CN,17,12
CC(C)CC(O)CN + chlorine (ClCl) -> CC(C)(Cl)CC(O)CN + hydrogen chloride (Cl),-140,-135
CC(C)CC(O)CN + chlorine (ClCl) -> CC(C)CC(O)C(N)Cl + hydrogen chloride (Cl),-146,-142
CC(C)CC(O)CN -> CC(C)CC=CN + water (O),34,-14
CC(C)CC(O)CN -> CC(C)CC(=O)CN + hydrogen ([H][H]),64,24
CC(C)CC(O)CN -> CC(C)C=CCN + water (O),54,4
CC(C)CC(O)CN + methane (C) -> propane (CCC) + CCC(O)CN,17,10
CC(C)CC(O)CS + methane (C) -> ethane (CC) + CCCC(O)CS,19,15
CC(C)CC(O)CS + chlorine (ClCl) -> CC(C)CC(O)C(S)Cl + hydrogen chloride (Cl),-116,-112
CC(C)CC(O)CS -> CC(C)C=CCS + water (O),49,-1
CC(C)CC(O)CS -> CC(C)CC=CS + water (O),46,-3
CC(C)CC(O)CS -> CC(C)CC(=O)CS + hydrogen ([H][H]),66,28
CC(C)CC(O)CS + methane (C) -> CC(C)CC(C)O + methanethiol (CS),23,13
CC(C)CC(O)CS + chlorine (ClCl) -> CC(C)(Cl)CC(O)CS + hydrogen chloride (Cl),-138,-134
CC(C)CC(O)CS(C)(=O)=O -> CC(C)C=CCS(C)(=O)=O + water (O),46,-5
CC(C)CC(O)CS(C)(=O)=O + chlorine (ClCl) -> CC(C)(Cl)CC(O)CS(C)(=O)=O + hydrogen chloride (Cl),-133,-127
CC(C)CC(O)CS(C)(=O)=O + chlorine (ClCl) -> CC(C)CC(O)(Cl)CS(C)(=O)=O + hydrogen chloride (Cl),-136,-130
CC(C)CC(O)CS(C)(=O)=O -> CC(C)CC=CS(C)(=O)=O + water (O),56,6
CC(C)CC(O)CS(C)(=O)=O + methane (C) -> CCC(C)C + CS(=O)(=O)CCO,32,21
CC(C)CC(O)CS(C)(=O)=O -> CC(C)CC(=O)CS(C)(=O)=O + hydrogen ([H][H]),67,29
CC(C)CC(O)CS(C)(=O)=O + methane (C) -> CC(C)CCO + CCS(C)(=O)=O,37,23
CC(C)CC(O)Cc1ccccc1 + nitric acid (O[N+](=O)[O-]) -> CC(C)CC(O)Cc1ccc([N+](=O)[O-])cc1 + water (O),-122,-115
CC(C)CC(O)Cc1ccccc1 + chlorine (ClCl) -> CC(C)CC(O)Cc1ccc(Cl)cc1 + hydrogen chloride (Cl),-120,-116
CC(C)CC(O)Cc1ccccc1 + methane (C) -> ethane (CC) + CCCC(O)Cc1ccccc1,19,14
CC(C)CC(O)Cc1ccccc1 + chlorine (ClCl) -> CC(C)CC(O)C(Cl)c1ccccc1 + hydrogen chloride (Cl),-121,-117
CC(C)CC(O)Cc1ccccc1 -> CC(C)C=CCc1ccccc1 + water (O),48,0
CC(C)CC(O)Cc1ccccc1 + chlorine (ClCl) -> CC(C)CC(O)(Cl)Cc1ccccc1 + hydrogen chloride (Cl),-142,-136
CC(C)CC(O)Cc1ccccc1 + nitric acid (O[N+](=O)[O-]) -> CC(C)CC(O)Cc1cccc([N+](=O)[O-])c1 + water (O),-126,-119
CC(C)CC(O)Cc1ccccc1 + methane (C) -> isobutane (CC(C)C) + CC(O)Cc1ccccc1,10,2
CC(O)CC(=O)N=[N+]=[N-] -> C=CCC(=O)N=[N+]=[N-] + water (O),64,14
CC(O)CC(=O)N=[N+]=[N-] + hydrogen ([H][H]) -> CC(O)CC(N)=O + nitrogen (N#N),-351,-360
CC(O)CC(=O)N=[N+]=[N-] -> CC(O)CN=C=O + nitrogen (N#N),-221,-268
CC(O)CC(=O)N=[N+]=[N-] -> CC=CC(=O)N=[N+]=[N-] + water (O),44,-5
CC(O)CC(=O)N=[N+]=[N-] + methane (C) -> CCC(=O)N=[N+]=[N-] + ethanol (CCO),35,22
CC(O)CC(=O)N=[N+]=[N-] + chlorine (ClCl) -> [N-]=[N+]=NC(=O)CC(O)CCl + hydrogen chloride (Cl),-116,-114
CC(O)CC(=O)N=[N+]=[N-] + chlorine (ClCl) -> CC(O)C(Cl)C(=O)N=[N+]=[N-] + hydrogen chloride (Cl),-102,-101
CC(O)CC(=O)N=[N+]=[N-] + acetylene (C#C) -> CC(O)CC(=O)n1ccnn1,-250,-197
CC(O)CC(=O)OO -> C=CCC(=O)OO + water (O),63,13
CC(O)CC(=O)OO + dimethyl sulfide (CSC) -> CC(O)CC(=O)O + dimethyl sulfoxide (CS(C)=O),-202,-202
CC(O)CC(=O)OO + methane (C) -> peracetic acid (CC(=O)OO) + 2-propanol (CC(C)O),16,3
CC(O)CC(=O)OO + chlorine (ClCl) -> CC(O)(Cl)CC(=O)OO + hydrogen chloride (Cl),-143,-139
CC(O)CC(=O)OO + methane (C) -> CCC(=O)OO + ethanol (CCO),34,22
CC(O)CC(=O)OO -> CC=CC(=O)OO + water (O),43,-6
CC(O)CC(=O)OO + chlorine (ClCl) -> CC(O)C(Cl)C(=O)OO + hydrogen chloride (Cl),-97,-95
CC(O)CC(=O)OO + hydrogen ([H][H]) -> CC(O)CC(=O)O + water (O),-330,-341
CC(O)CC=[N+]=[N-] -> C=CCC=[N+]=[N-] + water (O),58,9
CC(O)CC=[N+]=[N-] -> CC(=O)CC=[N+]=[N-] + hydrogen ([H][H]),65,24
CC(O)CC=[N+]=[N-] + methane (C) -> CCC=[N+]=[N-] + ethanol (CCO),34,23
CC(O)CC=[N+]=[N-] -> CC=CC=[N+]=[N-] + water (O),27,-20
CC(O)CC=[N+]=[N-] + water (O) -> CC(O)CCO + nitrogen (N#N),-243,-238
CC(O)CC=[N+]=[N-] + chlorine (ClCl) -> CC(O)(Cl)CC=[N+]=[N-] + hydrogen chloride (Cl),-146,-142
CC(O)CC=[N+]=[N-] + methane (C) -> diazomethane (C=[N+]=[N-]) + CCC(C)O,16,11
CC(O)CC=[N+]=[N-] + chlorine (ClCl) -> CC(O)C(Cl)C=[N+]=[N-] + hydrogen chloride (Cl),-132,-128
CC(O)COS(C)(=O)=O -> CC=COS(C)(=O)=O + water (O),51,0
CC(O)COS(C)(=O)=O + chlorine (ClCl) -> CC(O)C(Cl)OS(C)(=O)=O + hydrogen chloride (Cl),-125,-122
CC(O)COS(C)(=O)=O -> C=CCOS(C)(=O)=O + water (O),65,13
CC(O)COS(C)(=O)=O + water (O) -> CC(O)CO + CS(=O)(=O)O,20,11
CC(O)COS(C)(=O)=O + methane (C) -> ethanol (CCO) + CCOS(C)(=O)=O,33,18
CC(O)COS(C)(=O)=O + ammonia (N) -> CC(O)CN + CS(=O)(=O)O,3,-4
CC(O)COS(C)(=O)=O -> CC(=O)COS(C)(=O)=O + hydrogen ([H][H]),72,33
CC(O)COS(C)(=O)=O + methane (C) -> ethane (CC) + CS(=O)(=O)OCCO,30,26